## Conformers (computed, gas phase, atoms numbered as in the SMILES, hydrogens last, from a machine-learned potential, ±0.1 kcal/mol)

### OC[C@H](O)Cc1ccc(Cl)cc1

| conformer | shape | relative energy (kcal/mol) |
| --- | --- | --- |
| 1 | H13-O1-C2-C3 -54°; O1-C2-C3-O4 59°; C2-C3-O4-H17 -172°; C2-C3-C5-C6 176°; C3-C5-C6-C7 82° | 0.00 |
| 2 | H13-O1-C2-C3 -55°; O1-C2-C3-O4 64°; C2-C3-O4-H17 -171°; C2-C3-C5-C6 -63°; C3-C5-C6-C7 -84° | 0.63 |
| 3 | H13-O1-C2-C3 74°; O1-C2-C3-O4 43°; C2-C3-O4-H17 -29°; C2-C3-C5-C6 56°; C3-C5-C6-C7 -100°; hydrogen bond O4-H···O1 2.10 Å | 0.68 |
| 4 | H13-O1-C2-C3 -165°; O1-C2-C3-O4 61°; C2-C3-O4-H17 -49°; C2-C3-C5-C6 -62°; C3-C5-C6-C7 -76° | 0.80 |
| 5 | H13-O1-C2-C3 164°; O1-C2-C3-O4 -59°; C2-C3-O4-H17 46°; C2-C3-C5-C6 52°; C3-C5-C6-C7 71°; hydrogen bond O4-H···O1 2.24 Å | 0.91 |

### C=CC/C=N\CC(F)(F)F

| conformer | shape | relative energy (kcal/mol) |
| --- | --- | --- |
| 1 | C1-C2-C3-C4 10°; C2-C3-C4-N5 -88°; C4-N5-C6-C7 153°; N5-C6-C7-F8 180° | 0.00 |
| 2 | C1-C2-C3-C4 8°; C2-C3-C4-N5 -84°; C4-N5-C6-C7 -108°; N5-C6-C7-F8 -178° | 0.42 |
| 3 | C1-C2-C3-C4 -116°; C2-C3-C4-N5 -101°; C4-N5-C6-C7 174°; N5-C6-C7-F8 61° | 0.74 |
| 4 | C1-C2-C3-C4 112°; C2-C3-C4-N5 118°; C4-N5-C6-C7 -97°; N5-C6-C7-F8 -178° | 0.75 |
| 5 | C1-C2-C3-C4 -113°; C2-C3-C4-N5 -141°; C4-N5-C6-C7 -177°; N5-C6-C7-F8 -60° | 0.78 |

18
C=CC/C=N\CC(F)(F)F conformer 1, 0.00 kcal/mol
C -1.29 1.85 -0.05
C -0.45 1.86 0.99
C 0.88 1.16 1.04
C 1.33 0.64 -0.30
N 1.08 -0.49 -0.82
C 0.26 -1.42 -0.08
C -0.46 -2.33 -1.04
F -1.23 -3.20 -0.37
F 0.37 -3.04 -1.80
F -1.27 -1.64 -1.86
H -2.23 2.37 -0.00
H -1.05 1.33 -0.97
H -0.73 2.39 1.89
H 1.63 1.86 1.41
H 0.84 0.35 1.77
H 1.94 1.31 -0.90
H 0.88 -2.06 0.55
H -0.51 -0.95 0.54

18
C=CC/C=N\CC(F)(F)F conformer 2, 0.42 kcal/mol
C 2.51 -0.06 -0.02
C 1.86 1.05 0.32
C 0.49 1.10 0.94
C -0.04 -0.25 1.35
N -0.64 -1.12 0.64
C -0.87 -0.83 -0.76
C -2.33 -0.56 -1.00
F -2.55 -0.33 -2.30
F -2.75 0.52 -0.33
F -3.11 -1.58 -0.64
H 2.10 -1.04 0.14
H 3.50 -0.00 -0.47
H 2.32 2.01 0.14
H 0.53 1.73 1.83
H -0.21 1.59 0.26
H 0.13 -0.53 2.39
H -0.61 -1.71 -1.34
H -0.32 0.02 -1.16

18
C=CC/C=N\CC(F)(F)F conformer 3, 0.74 kcal/mol
C -2.96 -0.21 -1.62
C -1.80 0.13 -1.05
C -0.58 -0.74 -1.03
C -0.25 -1.12 0.39
N 0.64 -0.64 1.15
C 1.49 0.41 0.63
C 2.38 0.93 1.74
F 3.17 -0.02 2.23
F 1.67 1.45 2.74
F 3.17 1.91 1.26
H -3.07 -1.16 -2.12
H -3.81 0.45 -1.61
H -1.72 1.09 -0.55
H 0.26 -0.23 -1.49
H -0.78 -1.65 -1.59
H -0.88 -1.89 0.83
H 0.93 1.26 0.25
H 2.15 0.04 -0.16

18
C=CC/C=N\CC(F)(F)F conformer 4, 0.75 kcal/mol
C 3.08 -0.59 0.70
C 1.75 -0.52 0.64
C 1.00 0.67 0.11
C 0.33 0.32 -1.19
N -0.91 0.30 -1.50
C -1.91 0.69 -0.53
C -2.48 -0.53 0.15
F -3.44 -0.17 1.01
F -1.55 -1.18 0.86
F -3.02 -1.40 -0.70
H 3.57 -1.48 1.08
H 3.70 0.23 0.39
H 1.14 -1.36 0.95
H 1.71 1.48 -0.08
H 0.29 1.02 0.86
H 1.01 0.00 -1.97
H -1.56 1.35 0.26
H -2.73 1.17 -1.05

### COC(=O)CC=C=CP(C)C

| conformer | shape | relative energy (kcal/mol) |
| --- | --- | --- |
| 1 | C1-O2-C3-O4 -2°; O2-C3-C5-C6 -76°; C3-C5-C6-C7 -103°; C7-C8-P9-C10 -113° | 0.00 |
| 2 | C1-O2-C3-O4 0°; O2-C3-C5-C6 -176°; C3-C5-C6-C7 121°; C7-C8-P9-C10 -111° | 0.15 |
| 3 | C1-O2-C3-O4 0°; O2-C3-C5-C6 179°; C3-C5-C6-C7 116°; C7-C8-P9-C10 -112° | 0.16 |
| 4 | C1-O2-C3-O4 2°; O2-C3-C5-C6 82°; C3-C5-C6-C7 -2°; C7-C8-P9-C10 14° | 0.41 |
| 5 | C1-O2-C3-O4 -1°; O2-C3-C5-C6 165°; C3-C5-C6-C7 -133°; C7-C8-P9-C10 13° | 0.44 |

### CSC/C(=N/O)c1ccc([N+](=O)[O-])cc1

| conformer | shape | relative energy (kcal/mol) |
| --- | --- | --- |
| 1 | C1-S2-C3-C4 -68°; S2-C3-C4-N5 109°; C4-N5-O6-H21 -177°; C3-C4-C7-C8 123°; C9-C10-N11-O12 1° | 0.00 |
| 2 | C1-S2-C3-C4 67°; S2-C3-C4-N5 -98°; C4-N5-O6-H21 -179°; C3-C4-C7-C8 -53°; C9-C10-N11-O12 179° | 0.16 |
| 3 | C1-S2-C3-C4 -179°; S2-C3-C4-N5 -116°; C4-N5-O6-H21 178°; C3-C4-C7-C8 -125°; C9-C10-N11-O12 -179° | 2.07 |

### O=C(O)c1ccc2ccc(C3CC3)nc2c1

| conformer | shape | relative energy (kcal/mol) |
| --- | --- | --- |
| 1 | O1-C2-O3-H17 0°; O1-C2-C4-C5 1°; C9-C10-C11-C12 -147° | 0.00 |
| 2 | O1-C2-O3-H17 0°; O1-C2-C4-C5 -179°; C9-C10-C11-C12 146° | 0.44 |
| 3 | O1-C2-O3-H17 0°; O1-C2-C4-C5 -180°; C9-C10-C11-C12 -35° | 1.97 |
| 4 | O1-C2-O3-H17 174°; O1-C2-C4-C5 -17°; C9-C10-C11-C12 -35° | 6.81 |
| 5 | O1-C2-O3-H17 173°; O1-C2-C4-C5 156°; C9-C10-C11-C12 -35° | 8.15 |

### CN[C@]12CCC[C@]1(S(N)(=O)=O)CC2

| conformer | shape | relative energy (kcal/mol) |
| --- | --- | --- |
| 1 | C1-N2-C3-C4 -79°; C6-C7-S8-N9 -80°; C7-S8-N9-H24 -111° | 0.00 |
| 2 | C1-N2-C3-C4 -80°; C6-C7-S8-N9 -80°; C7-S8-N9-H24 67° | 0.72 |
| 3 | C1-N2-C3-C4 -77°; C6-C7-S8-N9 -81°; C7-S8-N9-H24 118° | 0.85 |